**Bond lengths and angles (computed, isolated molecules, atoms numbered as in the SMILES, hydrogens last)**

CS[N@]1C[C@@H]1CO:

bond	length (Å)
C1-S2	1.792
S2-N3	1.727
N3-C4	1.466
C4-C5	1.483
C5-C6	1.501
C6-O7	1.414
C5-N3	1.473
C1-H8	1.086
C1-H9	1.089
C1-H10	1.086
C4-H11	1.083
C4-H12	1.081
C5-H13	1.083
C6-H14	1.089
C6-H15	1.095
O7-H16	0.963

angle	value (degrees)
C1-S2-N3	97.1
S2-N3-C4	117.2
S2-N3-C5	117.8
C4-N3-C5	60.6
N3-C4-C5	59.9
C4-C5-C6	119.7
C4-C5-N3	59.5
C6-C5-N3	119.6
C5-C6-O7	111.9

CS[N@]1C[C@H]1N:

bond	length (Å)
C1-S2	1.789
S2-N3	1.729
N3-C4	1.480
C4-C5	1.469
C5-N6	1.418
C5-N3	1.488
C1-H7	1.088
C1-H8	1.088
C1-H9	1.087
C4-H10	1.082
C4-H11	1.083
C5-H12	1.083
N6-H13	1.011
N6-H14	1.011

angle	value (degrees)
C1-S2-N3	97.4
S2-N3-C4	111.4
S2-N3-C5	115.4
C4-N3-C5	59.3
N3-C4-C5	60.6
C4-C5-N6	120.8
C4-C5-N3	60.1
N6-C5-N3	119.1

CS[N@]1C[C@H]1N(C)C:

bond	length (Å)
C1-S2	1.789
S2-N3	1.726
N3-C4	1.476
C4-C5	1.472
C5-N6	1.417
N6-C7	1.455
N6-C8	1.454
C5-N3	1.492
C1-H9	1.089
C1-H10	1.087
C1-H11	1.088
C4-H12	1.083
C4-H13	1.080
C5-H14	1.084
C7-H15	1.098
C7-H16	1.088
C7-H17	1.089
C8-H18	1.088
C8-H19	1.087
C8-H20	1.096

angle	value (degrees)
C1-S2-N3	97.2
S2-N3-C4	112.2
S2-N3-C5	115.4
C4-N3-C5	59.5
N3-C4-C5	60.8
C4-C5-N6	124.9
C4-C5-N3	59.7
N6-C5-N3	119.1
C5-N6-C7	110.0
C5-N6-C8	115.3
C7-N6-C8	111.2

CS[N@]1C[C@@H]1N(C)C:

bond	length (Å)
C1-S2	1.793
S2-N3	1.728
N3-C4	1.473
C4-C5	1.478
C5-N6	1.425
N6-C7	1.454
N6-C8	1.456
C5-N3	1.465
C1-H9	1.087
C1-H10	1.089
C1-H11	1.087
C4-H12	1.082
C4-H13	1.081
C5-H14	1.092
C7-H15	1.089
C7-H16	1.100
C7-H17	1.088
C8-H18	1.089
C8-H19	1.100
C8-H20	1.087

angle	value (degrees)
C1-S2-N3	96.3
S2-N3-C4	116.2
S2-N3-C5	115.7
C4-N3-C5	60.4
N3-C4-C5	59.5
C4-C5-N6	117.8
C4-C5-N3	60.1
N6-C5-N3	118.8
C5-N6-C7	111.0
C5-N6-C8	110.5
C7-N6-C8	110.8

CS[N@]1C[C@@H]1NC(C)=O:

bond	length (Å)
C1-S2	1.792
S2-N3	1.722
N3-C4	1.468
C4-C5	1.474
C5-N6	1.414
N6-C7	1.372
C7-C8	1.506
C7=O9	1.215
C5-N3	1.490
C1-H10	1.086
C1-H11	1.087
C1-H12	1.089
C4-H13	1.080
C4-H14	1.085
C5-H15	1.079
N6-H16	1.004
C8-H17	1.088
C8-H18	1.084
C8-H19	1.090

angle	value (degrees)
C1-S2-N3	96.8
S2-N3-C4	114.2
S2-N3-C5	117.2
C4-N3-C5	59.8
N3-C4-C5	60.8
C4-C5-N6	118.5
C4-C5-N3	59.4
N6-C5-N3	121.3
C5-N6-C7	119.7
N6-C7-C8	115.0
N6-C7-O9	121.7
C8-C7-O9	123.3

CS[N@]1C[C@@H]1[S@@](C)=O:

bond	length (Å)
C1-S2	1.790
S2-N3	1.736
N3-C4	1.463
C4-C5	1.482
C5-S6	1.791
S6-C7	1.799
S6=O8	1.482
C5-N3	1.468
C1-H9	1.088
C1-H10	1.087
C1-H11	1.088
C4-H12	1.085
C4-H13	1.080
C5-H14	1.084
C7-H15	1.087
C7-H16	1.089
C7-H17	1.088

angle	value (degrees)
C1-S2-N3	97.0
S2-N3-C4	113.4
S2-N3-C5	117.4
C4-N3-C5	60.7
N3-C4-C5	59.8
C4-C5-S6	118.1
C4-C5-N3	59.5
S6-C5-N3	119.3
C5-S6-C7	93.8
C5-S6-O8	106.6
C7-S6-O8	106.4